Calculated positions (Å) and forces (kJ/mol/Å, ±0.9), a distorted molecule. Atoms in the order of the SMILES, hydrogens last

**BrC=C=CCOc1ccccc1**

Energy above the relaxed shape: 164.7 kJ/mol

21
positions, forces
Br -0.945 -2.583 -4.566 -48.5 -48.4 -99.2
C -0.076 -1.507 -3.342 25.8 63.8 36.6
C -0.044 -1.904 -2.107 39.5 -2.0 464.7
C -0.001 -2.148 -0.712 229.5 26.3 -728.8
C -1.064 -1.758 0.105 -13.5 -75.0 468.4
O -0.601 -1.210 1.434 17.6 202.7 -317.5
C -0.123 0.114 1.186 99.8 -20.7 258.6
C -0.183 0.944 0.063 -36.5 -166.4 135.2
C 0.282 2.208 0.112 -17.4 205.5 -70.4
C 0.804 2.729 1.287 99.8 466.9 -293.1
C 0.960 2.000 2.369 -109.8 -426.4 -5.3
C 0.530 0.653 2.305 -37.0 -105.5 143.8
H 0.325 -0.557 -3.715 -6.6 -54.9 17.8
H 0.832 -2.776 -0.442 -8.3 0.7 66.5
H -1.803 -1.157 -0.290 -122.5 132.3 -102.2
H -1.501 -2.643 0.479 -98.3 -104.3 23.6
H -0.650 0.603 -0.774 -103.4 -77.2 -229.1
H 0.137 2.879 -0.770 28.8 -72.9 82.2
H 1.182 3.819 1.221 -66.2 -181.4 35.1
H 1.456 2.265 3.206 128.8 124.2 245.4
H 0.614 -0.037 3.214 -1.8 112.6 -132.4

Bond to hydrogen, length, relaxed length, force on H away from its neighbour:
C2–H13 1.097 1.079 -56.0
C4–H14 1.078 1.084 9.8
C5–H15 1.031 1.090 204.0
C5–H16 1.055 1.089 136.5
C8–H17 1.017 1.078 261.8
C9–H18 1.118 1.081 -112.4
C10–H19 1.156 1.079 -194.8
C11–H20 1.008 1.080 299.7
C12–H21 1.144 1.081 -173.2